Geometry, calculated (gas phase, Å, at the energy minimum)

15
C5H6F3N
C 1.0455 2.4798 -0.9297
C -0.1157 -0.1996 0.0557
H 0.8609 -2.5385 0.7526
N -0.3144 2.1611 -0.7264
F -0.4888 -2.7868 2.1957
F 1.9804 1.4799 -0.6552
H -1.9215 -1.1769 0.5865
F -0.7583 -3.5391 0.1670
C -0.8430 -1.2312 0.4935
C -0.2189 -2.5206 0.8892
H -1.8702 1.0180 -0.2224
C -0.7860 1.0524 -0.3166
H 1.1787 2.7537 -1.9751
H 1.2948 3.3245 -0.2896
H 0.9567 -0.2769 -0.0253

Structure: FC/N=C\C=C\C(F)F